Reaction energies, calculated (gas phase, 298.15 K, ±1.8 to 4 kJ/mol)

| reaction | type | heat of reaction (kJ/mol) |
| --- | --- | --- |
| CC(C)C(N)(C#N)Cc1ccc(Cl)cc1 + O[N+](=O)[O-] = CC(C)C(N)(C#N)Cc1ccc(Cl)cc1[N+](=O)[O-] + O | nitration of the aromatic ring with nitric acid | -105.6 |
| CC(C)CC(C)(N)C#N + O = CC(C)CC(C)(N)C(N)=O | addition of water to the C≡N bond | -86.0 |
| CC(N)(Br)C#N = C=C(N)C#N + Br | loss of hydrogen bromide | 55.0 |